## Bonds broken and formed, calculated (isolated molecules, 298.15 K, bond dissociation enthalpies in kJ/mol, from a machine-learned potential, ±2 kJ/mol)

CCc1cccc(NC(=O)CBr)c1 + O (water) -> O=C(CBr)NO + CCc1ccccc1 (ethylbenzene); broken N-C in CCc1cccc(NC(=O)CBr)c1 470.7, O-H in O (water) 496.4; formed N-O in O=C(CBr)NO 299.1, C-H in CCc1ccccc1 (ethylbenzene) 470.4; ΔH 967.1 - 769.5 = 197.6 kJ/mol